## Geometry and vibrations, calculated (gas phase, Å, at the energy minimum)

### CO[C@@H](C)C[C@H]1CNCC[C@@H]1P(C)C, C11H24NOP

Frequencies (harmonic, cm-1): 16, 38, 68, 70, 95, 113, 167, 170, 194, 199, 212, 234, 244, 256, 271, 295, 304, 353, 360, 368, 384, 450, 463, 507, 547, 581, 679, 727, 741, 802, 810, 826, 831, 875, 883, 898, 928, 942, 961, 966, 996, 1008, 1051, 1078, 1100, 1116, 1128, 1135, 1153, 1184, 1185, 1187, 1194, 1216, 1235, 1257, 1272, 1309, 1314, 1325, 1329, 1332, 1346, 1367, 1376, 1383, 1388, 1408, 1418, 1430, 1466, 1469, 1474, 1479, 1479, 1482, 1486, 1491, 1494, 1498, 1499, 1510, 1513, 1522, 2906, 2925, 2973, 2974, 2994, 3023, 3027, 3029, 3041, 3041, 3058, 3062, 3076, 3078, 3085, 3094, 3114, 3117, 3120, 3120, 3124, 3125, 3133, 3535
Zero-point energy: 215.4 kcal/mol
Entropy at 298.15 K (vibrations below 60 cm^-1 counted as 60): 548.6 J/(mol K)
Rotational constants (GHz): 0.772, 0.393, 0.308

38
CO[C@@H](C)C[C@H]1CNCC[C@@H]1P(C)C
H 4.3690 -1.6340 -0.1895
H -3.0548 2.2828 1.9858
C 1.1079 -0.7283 0.5418
H -0.2764 3.6261 1.5750
H 0.9026 -1.6049 1.1644
H 0.4929 2.5776 0.3875
H -1.2361 2.9554 0.2464
O 2.4542 0.0699 -1.2230
N -1.8350 -0.9563 -1.8554
H 4.3728 -0.2604 -1.9638
C -1.3064 0.0252 0.8050
H -0.7866 -2.3193 -0.5943
H -3.4262 0.4702 0.7412
H 2.0482 -1.9259 -0.9900
C -0.1691 -0.3043 -0.1810
H -3.8357 -0.5162 -1.4966
H -1.4845 -0.8743 1.4115
P -0.7718 1.3143 2.0442
C -2.9410 -0.7742 -0.9297
H -2.8864 1.0011 3.2029
H 3.2568 0.6817 -2.9676
C 3.3358 -0.1679 -2.2948
C 2.2810 -1.0507 -0.3682
H -3.1576 -1.6919 -0.3585
H 3.8139 -0.4684 1.0219
C -2.5967 0.3394 0.0458
H 3.0581 -1.0785 -2.8366
C -0.6315 -1.3819 -1.1574
H -2.2022 2.5938 3.5074
C -0.4263 2.7482 0.9466
H 0.0442 0.5870 -0.7747
H -2.4826 1.2678 -0.5178
H 3.3401 -2.1694 1.1335
C -2.3897 1.8505 2.7333
H 1.4246 0.0634 1.2239
H 0.1435 -1.5625 -1.9018
H -2.0801 -1.6373 -2.5609
C 3.5311 -1.3477 0.4436

### CO[C@@H](C)C[C@H]1CNCC[C@H]1P(C)C, C11H24NOP

Frequencies (harmonic, cm-1): 36, 52, 62, 79, 110, 137, 158, 164, 194, 197, 211, 219, 240, 258, 275, 294, 315, 327, 348, 361, 407, 453, 489, 525, 623, 650, 688, 726, 743, 775, 819, 823, 839, 859, 873, 887, 914, 934, 951, 955, 962, 1001, 1027, 1034, 1074, 1097, 1112, 1135, 1141, 1173, 1184, 1185, 1209, 1226, 1232, 1255, 1276, 1311, 1313, 1326, 1328, 1352, 1365, 1373, 1376, 1384, 1390, 1406, 1413, 1425, 1465, 1469, 1473, 1476, 1478, 1482, 1484, 1487, 1494, 1495, 1497, 1501, 1516, 1522, 2967, 2970, 2998, 3012, 3014, 3019, 3022, 3028, 3029, 3039, 3044, 3062, 3070, 3083, 3090, 3106, 3109, 3118, 3123, 3124, 3129, 3132, 3136, 3524
Zero-point energy: 215.6 kcal/mol
Entropy at 298.15 K (vibrations below 60 cm^-1 counted as 60): 545.5 J/(mol K)
Rotational constants (GHz): 0.929, 0.382, 0.304

38
CO[C@@H](C)C[C@H]1CNCC[C@H]1P(C)C
H 1.8159 1.0670 1.0571
H -0.8767 -3.2949 -2.3107
H -0.2768 -3.1929 -0.6606
H 1.3464 3.1364 -0.4689
H -0.8638 1.7192 -1.7442
H -2.4057 -1.9195 -0.9797
C -0.0063 2.1826 0.9001
H 1.6394 -1.7325 3.6765
H 2.3758 1.3617 3.3902
H -3.3198 -1.6622 -3.0352
H -2.6098 -0.4647 -4.1403
C 0.4536 -0.0875 -0.1183
H 0.8783 2.1884 3.8704
C -1.4357 -1.4823 -1.2542
H 1.1475 -2.1138 2.0300
C 0.3012 2.8117 -0.4599
H 0.6618 0.0422 -2.2801
H -1.0825 2.0219 0.9981
H 0.2800 2.8785 1.6924
C 1.5372 -1.3242 2.6713
H -0.3109 3.7008 -0.6134
H 2.5237 -1.0266 2.3092
H 0.4790 -2.2277 -1.9347
C -0.9891 -0.6057 -0.0924
H 1.8977 0.8961 -1.3597
P 0.3692 0.0961 2.7241
C 0.7380 0.8534 1.0709
O -1.6511 -0.6300 -2.3751
H -1.6917 0.2266 -0.0345
H 1.1273 -0.9461 -0.0362
C 1.3671 1.2196 3.7835
H -1.1326 -1.1809 0.8260
H -1.8157 -2.0305 -3.9084
C -0.4689 -2.6149 -1.5650
C 0.8286 0.6640 -1.4047
C -2.3833 -1.2396 -3.4131
N 0.1177 1.9180 -1.5945
H 1.4351 0.7927 4.7838

### CO[C@@H](C)Cc1cccc(OC(F)(F)F)c1C(F)(F)F, C12H12F6O2

Frequencies (harmonic, cm-1): 28, 40, 49, 52, 59, 73, 79, 103, 136, 181, 208, 226, 236, 243, 253, 282, 292, 328, 364, 389, 404, 439, 462, 501, 509, 514, 536, 572, 594, 608, 630, 645, 656, 707, 766, 771, 812, 817, 843, 894, 907, 928, 943, 1003, 1023, 1055, 1078, 1118, 1125, 1134, 1157, 1175, 1186, 1188, 1196, 1203, 1215, 1255, 1260, 1281, 1292, 1308, 1321, 1328, 1342, 1390, 1397, 1414, 1481, 1493, 1499, 1505, 1505, 1506, 1510, 1518, 1629, 1655, 3003, 3016, 3042, 3063, 3064, 3122, 3126, 3138, 3148, 3198, 3214, 3225
Zero-point energy: 146.1 kcal/mol
Entropy at 298.15 K (vibrations below 60 cm^-1 counted as 60): 594.0 J/(mol K)
Rotational constants (GHz): 0.651, 0.213, 0.179

32
CO[C@@H](C)Cc1cccc(OC(F)(F)F)c1C(F)(F)F
C 3.2390 1.4007 -1.3051
H 1.8109 3.4905 1.2655
C -1.4686 -1.8343 -0.4431
H -0.1807 1.5177 1.5640
H -1.3178 -0.3491 -3.4654
H 3.3211 2.5733 1.2912
C 0.1168 1.5125 0.5200
C -0.5098 0.3704 -0.2397
H 3.2975 0.3104 -1.2389
H -0.3604 1.4538 -2.0670
H -0.2295 2.4499 0.0813
F -0.9758 -2.2177 2.3157
H 2.0415 2.1809 2.4380
H 4.0384 1.8332 -0.6983
C -1.2086 -0.4867 -2.3995
O 1.9662 1.8604 -0.9098
C -0.6751 0.5245 -1.6159
C -0.9067 -0.8389 0.3614
C -0.7304 -0.9984 1.8549
F 0.5305 -0.7049 2.2211
H -2.0324 -2.4836 -2.3881
H 3.3818 1.7041 -2.3383
C -3.1697 -3.1837 0.3965
F -3.6103 -2.1926 1.1684
F -1.5312 -0.1573 2.5270
F -3.9407 -3.1978 -0.6941
C 2.2422 2.5012 1.4161
H 2.0187 0.5089 0.6360
C 1.6410 1.5162 0.4299
F -3.3300 -4.3266 1.0317
C -1.6078 -1.6763 -1.8117
O -1.8600 -3.0607 0.0960

### CO[C@@H](C)N(N)c1nnnc(Cl)c1C#Cc1nnsn1, C9H9ClN8OS

Frequencies (harmonic, cm-1): 16, 18, 24, 33, 52, 73, 105, 132, 133, 146, 175, 193, 202, 210, 230, 248, 265, 316, 332, 346, 370, 408, 436, 443, 468, 513, 539, 555, 579, 598, 610, 638, 658, 714, 742, 795, 806, 815, 872, 881, 897, 934, 1011, 1027, 1044, 1097, 1107, 1132, 1140, 1171, 1186, 1190, 1224, 1247, 1251, 1312, 1336, 1354, 1379, 1396, 1422, 1466, 1475, 1480, 1491, 1500, 1508, 1520, 1553, 1570, 1710, 2295, 3013, 3053, 3077, 3088, 3136, 3149, 3154, 3473, 3564
Zero-point energy: 124.1 kcal/mol
Entropy at 298.15 K (vibrations below 60 cm^-1 counted as 60): 607.1 J/(mol K)
Rotational constants (GHz): 0.352, 0.176, 0.124

29
CO[C@@H](C)N(N)c1nnnc(Cl)c1C#Cc1nnsn1
C 0.9614 -2.3962 -1.2762
H 1.2539 0.0038 1.2407
C 0.1230 3.3050 1.0617
N 1.9160 -4.5449 -1.8863
C -1.1780 0.4488 2.9088
H 1.1949 3.1860 1.2143
O -0.3200 1.5106 2.5249
N -0.1598 0.9745 0.2664
C 1.7840 -3.5121 -0.9831
C -0.5690 -0.3239 -1.7642
H -1.0640 -0.4149 2.2492
N -2.2726 0.6170 -3.1815
S 3.2472 -5.0218 0.0695
N 2.7040 -5.4603 -1.4365
H -1.6672 2.1120 1.0860
H -0.9012 0.1705 3.9204
N -1.8152 1.6359 -1.1693
H -0.0656 3.6949 0.0638
H -2.2215 0.7705 2.8909
C -0.8272 0.7609 -0.8953
N 2.4562 -3.6188 0.1543
C -0.5953 1.9889 1.2391
N -2.5219 1.5372 -2.2705
H 1.7924 1.2664 0.3501
Cl -1.1234 -1.4909 -4.1254
N 1.1480 0.4835 0.3558
C 0.2958 -1.4087 -1.4814
H -0.2412 4.0170 1.7980
C -1.3338 -0.2912 -2.9243

### CO[C@@H](C)N1CS[C@@H](Oc2cc(N)c3nsnc3n2)C[C@@]1(C)Cl, C13H18ClN5O2S2

Frequencies (harmonic, cm-1): 18, 27, 33, 46, 72, 100, 101, 111, 154, 179, 181, 191, 205, 213, 222, 246, 259, 262, 283, 292, 311, 325, 350, 366, 372, 390, 392, 412, 429, 451, 475, 479, 511, 528, 548, 554, 565, 596, 604, 641, 686, 712, 729, 747, 788, 805, 810, 838, 839, 852, 884, 886, 892, 908, 973, 1002, 1015, 1048, 1070, 1080, 1087, 1095, 1100, 1133, 1150, 1175, 1187, 1191, 1212, 1223, 1235, 1256, 1283, 1313, 1325, 1344, 1354, 1365, 1381, 1383, 1398, 1412, 1420, 1431, 1435, 1457, 1464, 1482, 1483, 1491, 1496, 1502, 1504, 1514, 1516, 1544, 1586, 1645, 1673, 3011, 3042, 3044, 3046, 3053, 3082, 3094, 3099, 3125, 3134, 3136, 3143, 3148, 3150, 3155, 3210, 3595, 3719
Zero-point energy: 200.5 kcal/mol
Entropy at 298.15 K (vibrations below 60 cm^-1 counted as 60): 649.6 J/(mol K)
Rotational constants (GHz): 0.480, 0.103, 0.100

41
CO[C@@H](C)N1CS[C@@H](Oc2cc(N)c3nsnc3n2)C[C@@]1(C)Cl
S -1.8807 6.2387 0.9407
S -1.8177 -1.8004 1.1620
C 0.2760 2.4061 2.4788
H -0.9127 -4.5983 -0.8384
H -1.3931 -3.8074 -2.3426
H -2.0776 -0.3106 -1.3881
C -0.5529 -4.2351 -1.7998
H -1.0912 1.1036 -1.0144
C 0.5211 -3.1854 -1.5991
N 1.2642 4.3907 3.4723
N -1.6305 2.5505 0.9456
H 2.6565 -2.1586 -0.3290
N 0.0052 -2.0546 -0.8366
N -2.3488 4.7645 0.4814
H 1.3708 5.3804 3.3362
Cl 1.5096 0.2602 -0.6290
H 2.0824 3.8895 3.7633
H 0.5615 -1.7018 1.1492
H 0.9427 1.7100 2.9654
O 1.5907 -3.8329 -0.9561
N -0.6504 5.8759 1.9323
O -0.7286 0.5365 1.5613
H -2.6342 0.3818 0.7866
C -0.7395 1.8786 1.6243
H -0.0355 0.4860 -3.0281
H 3.0862 -2.7797 -1.9332
H -0.0368 -3.3265 0.7985
C -0.0126 -0.7308 -1.2833
C 0.3769 3.7594 2.6540
C -0.5760 4.5466 1.9293
C 0.0900 -0.5665 -2.7880
C -1.5416 3.8972 1.1009
C -1.2352 0.0488 -0.7911
C -0.1724 -2.2727 0.5764
H -0.1481 -5.0768 -2.3569
H 0.8562 -2.8041 -2.5635
H -0.7003 -1.1386 -3.2765
C 2.7801 -3.0645 -0.9221
C -1.6582 -0.0846 0.6642
H 3.5462 -3.6943 -0.4802
H 1.0579 -0.8808 -3.1665

### CO[C@@H](C)N1CS[C@@H](Oc2cc(N)c3nsnc3n2)C[C@]1(C)Cl, C13H18ClN5O2S2

Frequencies (harmonic, cm-1): 21, 26, 39, 55, 70, 99, 118, 121, 141, 171, 187, 193, 200, 205, 209, 226, 235, 260, 268, 291, 304, 314, 344, 350, 362, 376, 413, 450, 454, 461, 463, 495, 502, 529, 558, 559, 570, 593, 617, 642, 672, 713, 738, 753, 780, 795, 805, 832, 839, 850, 886, 890, 906, 916, 958, 987, 1015, 1040, 1074, 1083, 1088, 1094, 1098, 1140, 1154, 1177, 1188, 1192, 1218, 1224, 1230, 1253, 1282, 1309, 1337, 1342, 1356, 1369, 1378, 1382, 1387, 1408, 1418, 1431, 1440, 1456, 1471, 1477, 1491, 1494, 1497, 1498, 1503, 1515, 1518, 1545, 1589, 1644, 1672, 3002, 3032, 3057, 3058, 3067, 3078, 3084, 3118, 3130, 3137, 3142, 3147, 3147, 3154, 3158, 3203, 3596, 3722
Zero-point energy: 200.6 kcal/mol
Entropy at 298.15 K (vibrations below 60 cm^-1 counted as 60): 651.2 J/(mol K)
Rotational constants (GHz): 0.451, 0.106, 0.102

41
CO[C@@H](C)N1CS[C@@H](Oc2cc(N)c3nsnc3n2)C[C@]1(C)Cl
S 0.9693 -6.3487 -0.4471
N 0.6136 -2.7365 -1.1416
N -0.4002 -5.8871 0.2858
N -2.5564 -4.2631 1.2561
S 2.2038 -0.1337 -0.6803
H -2.0786 2.1996 -1.8181
H -3.4182 -3.7618 1.3606
H -1.7999 1.2605 -0.3385
H -1.0448 1.1141 2.5246
C -0.5126 -4.5845 0.0308
C -1.5452 2.1751 -0.8718
C 0.5015 2.7708 1.2172
C -0.3822 -2.0069 -0.7215
H 1.0503 4.5316 2.2949
H 1.0796 4.7185 0.5265
C 0.7279 -0.1829 -1.7298
H 0.3110 0.3080 3.3455
C -1.5824 -3.7369 0.4661
H 0.1226 0.1512 1.5828
C 1.3024 4.0489 1.3533
O -0.4157 -0.6975 -1.0355
H 2.5795 2.2344 -1.0455
O 0.8347 1.9616 2.3153
H 2.6830 1.7451 0.6589
H -0.5664 2.9953 1.2382
C 0.5419 -4.0393 -0.7624
Cl 0.2212 3.9043 -2.0109
N 1.4550 -4.9566 -1.0984
N 0.7510 2.0421 -0.0216
H -0.4448 1.1213 -2.9652
H 1.2370 1.5821 -2.7701
H -1.8575 3.0411 -0.2969
H -2.2417 -1.6958 0.3345
H 2.3692 3.8321 1.3574
C 2.1133 1.6365 -0.2593
H 0.9588 -0.8503 -2.5555
C 0.3666 1.1974 -2.2430
C -1.4956 -2.4294 0.0661
C 0.0057 0.8189 2.4374
C -0.0530 2.1857 -1.1482
H -2.6038 -5.2651 1.3094